Tautomeric equilibria (calculated, gas phase, 298.15 K, machine-learned potential, ±0.4 kcal/mol):

tautomer A,tautomer B,ΔH (A to B) (kcal/mol),ΔG (A to B) (kcal/mol)
CSc1csc(=S)[nH]1,CSc1csc(S)n1,2.3,1.9
CC=C(O)OCC1CC1,CCC(=O)OCC1CC1,-25.7,-25.3
C#Cc1cnc[nH]1,C#Cc1c[nH]cn1,0.8,0.8
CC(C)CCC=N,CC(C)CC=CN,1.1,1.2
N#CC=CS,N#CCC=S,6.5,6.0
O=NCc1ccno1,ON=Cc1ccno1,-18.0,-16.9
O=NC=C1C=CNO1,ON=Cc1ccno1,-33.9,-33.9
ON=C=C1C=CNO1,ON=Cc1ccno1,-51.0,-49.8
C=C(N)c1ccncc1,CC(=N)c1ccncc1,-3.3,-3.5
N=c1[nH]cccc1Cl,Nc1ncccc1Cl,-14.2,-14.2
O=NCc1cnsn1,ON=Cc1cnsn1,-18.6,-17.9
O=NC=C1C=NSN1,ON=Cc1cnsn1,-33.9,-33.9
ON=C=C1C=NSN1,ON=Cc1cnsn1,-51.1,-49.9
O=C(O)CC=C(O)NO,O=C(O)CCC(=O)NO,-21.6,-21.9
ONC(O)=CC=C(O)O,O=C(O)CCC(=O)NO,-43.4,-43.3
O=C(O)CCC(O)=NO,O=C(O)CCC(=O)NO,-3.8,-3.0
ON=C(O)CC=C(O)O,O=C(O)CCC(=O)NO,-27.3,-27.2
C=C(O)CCP(C)(C)=O,CC(=O)CCP(C)(C)=O,-9.4,-10.6
CC(O)=CCP(C)(C)=O,CC(=O)CCP(C)(C)=O,-4.7,-5.2
C=CC1=CSCC1=O,C=Cc1cscc1O,1.4,1.6